# Computed electron affinities of radicals (gas phase, 298.15 K, ±0.6 kcal/mol)

radical	anion	electron affinity (kcal/mol)
CCC(CN)[N]C(=O)c1ccccc1	CCC(CN)[N-]C(=O)c1ccccc1	71.4
CCC(Cl)[N]C(=O)c1ccccc1	CCC(Cl)[N-]C(=O)c1ccccc1	79.7
CCC(F)[N]C(=O)c1ccccc1	CCC(F)[N-]C(=O)c1ccccc1	76.2
CC[C](NC(=O)c1ccccc1)C(=O)O	CC[C-](NC(=O)c1ccccc1)C(=O)O	41.6
CCC([N]C(=O)c1ccccc1)C(=O)O	CCC([N-]C(=O)c1ccccc1)C(=O)O	88.7
CCC(NC(=O)c1ccccc1)C([O])=O	CCC(NC(=O)c1ccccc1)C(=O)[O-]	95.3
CC[C](NC(=O)c1ccccc1)C(=O)OC	CC[C-](NC(=O)c1ccccc1)C(=O)OC	38.9
CCC([N]C(=O)c1ccccc1)C(=O)OC	CCC([N-]C(=O)c1ccccc1)C(=O)OC	73.9
CCC([N]C(=O)c1ccccc1)C(C)(C)C	CCC([N-]C(=O)c1ccccc1)C(C)(C)C	68.7